A relaxed molecule: calculated positions (Å); atoms in no particular order

atom  x (Å)   y (Å)   z (Å)
O1    1.054   0.997   1.015
O2    -1.737  0.068   -0.094
H3    -0.330  1.428   -1.962
C4    1.711   1.239   -1.267
O5    -2.415  -2.318  -0.243
H6    2.689   2.838   -0.180
H7    -4.080  -0.601  1.344
C8    -0.499  -1.693  1.467
S9    -1.997  -1.192  0.545
H10   0.895   1.588   -3.234
H11   0.661   -2.969  0.122
C12   1.923   2.705   -0.940
C13   0.562   -1.937  0.431
H14   -3.327  -1.856  2.369
C15   1.328   0.447   -0.039
H16   0.479   -0.002  -2.586
C17   1.314   -1.031  -0.212
H18   2.223   3.246   -1.838
H19   -2.783  -0.150  2.497
C20   0.621   1.047   -2.330
H21   1.002   3.145   -0.564
H22   2.640   0.801   -1.647
H23   -0.780  -2.643  1.923
H24   1.972   -1.401  -0.989
O25   -0.224  -0.791  2.480
C26   -3.165  -0.921  1.839
H27   0.268   -0.040  2.088

Bonds of each atom but hydrogen, with their lengths:
O1: C15 1.220
O2: S9 1.436
C4: C12 1.517, C15 1.511, C20 1.535, H22 1.095
O5: S9 1.437
C8: S9 1.829, C13 1.503, H23 1.091, O25 1.384
S9: O2 1.436, O5 1.437, C8 1.829, C26 1.764
C12: C4 1.517, H6 1.087, H18 1.090, H21 1.088
C13: C8 1.503, H11 1.082, C17 1.342
C15: O1 1.220, C4 1.511, C17 1.488
C17: C13 1.342, C15 1.488, H24 1.083
C20: H3 1.089, C4 1.535, H10 1.089, H16 1.089
O25: C8 1.384, H27 0.980
C26: H7 1.088, S9 1.764, H14 1.087, H19 1.083

Double bonds: O1=C15, O2=S9, O5=S9, C13=C17

C8 [C@@H]: H23, O25, S9 clockwise seen from C13
C17=C13 Z: C15 and C8 on the same side

SMILES: CC(C)C(=O)/C=C\[C@@H](O)S(C)(=O)=O

Atoms in the order of the SMILES: C12, C4, C20, C15, O1, C17, C13, C8, O25, S9, C26, O5, O2